## Bond lengths and angles, calculated (gas phase, atoms numbered as in the SMILES, hydrogens last)

### CS[C@@H](O)/C=C/C(=O)CC(=O)O

bond: length (Å)
C1-S2: 1.803
S2-C3: 1.821
C3-O4: 1.405
C3-C5: 1.487
C5=C6: 1.336
C6-C7: 1.476
C7=O8: 1.223
C7-C9: 1.510
C9-C10: 1.524
C10=O11: 1.200
C10-O12: 1.331

angle: value (degrees)
C1-S2-C3: 100.0
S2-C3-O4: 113.0
S2-C3-C5: 110.4
O4-C3-C5: 109.5
C3-C5-C6: 124.1
C5-C6-C7: 120.4
C6-C7-O8: 122.0
C6-C7-C9: 115.8
O8-C7-C9: 122.2
C7-C9-C10: 119.1
C9-C10-O11: 120.4
C9-C10-O12: 117.2
O11-C10-O12: 122.4

### CS[C@@H](O)/C=C/C(=O)CC(C)=O

bond: length (Å)
C1-S2: 1.802
S2-C3: 1.817
C3-O4: 1.403
C3-C5: 1.498
C5=C6: 1.337
C6-C7: 1.475
C7=O8: 1.216
C7-C9: 1.523
C9-C10: 1.524
C10-C11: 1.502
C10=O12: 1.210

angle: value (degrees)
C1-S2-C3: 98.6
S2-C3-O4: 112.6
S2-C3-C5: 106.9
O4-C3-C5: 114.5
C3-C5-C6: 123.5
C5-C6-C7: 123.9
C6-C7-O8: 120.4
C6-C7-C9: 119.4
O8-C7-C9: 120.2
C7-C9-C10: 109.5
C9-C10-C11: 116.0
C9-C10-O12: 121.0
C11-C10-O12: 123.0

### CS[C@@H](O)/C=C\C(=O)CCl

bond: length (Å)
C1-S2: 1.802
S2-C3: 1.832
C3-O4: 1.389
C3-C5: 1.503
C5=C6: 1.344
C6-C7: 1.474
C7=O8: 1.218
C7-C9: 1.517
C9-Cl10: 1.780

angle: value (degrees)
C1-S2-C3: 97.8
S2-C3-O4: 114.2
S2-C3-C5: 104.7
O4-C3-C5: 116.9
C3-C5-C6: 130.0
C5-C6-C7: 127.9
C6-C7-O8: 125.7
C6-C7-C9: 116.1
O8-C7-C9: 118.1
C7-C9-Cl10: 111.1

### CS[C@@H](O)/C=C\C(=O)CF

bond: length (Å)
C1-S2: 1.804
S2-C3: 1.821
C3-O4: 1.413
C3-C5: 1.492
C5=C6: 1.342
C6-C7: 1.472
C7=O8: 1.216
C7-C9: 1.518
C9-F10: 1.381

angle: value (degrees)
C1-S2-C3: 99.8
S2-C3-O4: 112.4
S2-C3-C5: 111.6
O4-C3-C5: 106.1
C3-C5-C6: 127.5
C5-C6-C7: 124.1
C6-C7-O8: 124.6
C6-C7-C9: 118.4
O8-C7-C9: 117.0
C7-C9-F10: 112.9

### CS[C@@H](O)/C=C\C(=O)CN

bond: length (Å)
C1-S2: 1.804
S2-C3: 1.821
C3-O4: 1.413
C3-C5: 1.493
C5=C6: 1.340
C6-C7: 1.480
C7=O8: 1.216
C7-C9: 1.521
C9-N10: 1.444

angle: value (degrees)
C1-S2-C3: 99.7
S2-C3-O4: 112.3
S2-C3-C5: 111.7
O4-C3-C5: 106.0
C3-C5-C6: 127.1
C5-C6-C7: 125.3
C6-C7-O8: 123.4
C6-C7-C9: 115.3
O8-C7-C9: 121.2
C7-C9-N10: 115.9

### CS[C@@H](O)/C=C\C(=O)N(C)C

bond: length (Å)
C1-S2: 1.800
S2-C3: 1.833
C3-O4: 1.394
C3-C5: 1.508
C5=C6: 1.336
C6-C7: 1.495
C7=O8: 1.232
C7-N9: 1.351
N9-C10: 1.449
N9-C11: 1.448

angle: value (degrees)
C1-S2-C3: 98.2
S2-C3-O4: 114.0
S2-C3-C5: 105.9
O4-C3-C5: 114.3
C3-C5-C6: 125.1
C5-C6-C7: 124.1
C6-C7-O8: 121.0
C6-C7-N9: 116.9
O8-C7-N9: 122.0
C7-N9-C10: 118.7
C7-N9-C11: 123.4
C10-N9-C11: 115.5